Calculated reaction thermochemistry (isolated molecules, 298.15 K, machine-learned potential, ±3 kJ/mol):

| reaction | type | heat of reaction (kJ/mol) |
| --- | --- | --- |
| CSc1cc2ccccc2o1 + ClCl ⇌ CSc1cc2cc(Cl)ccc2o1 + Cl | chlorination of the aromatic ring | -116.1 |
| CS(=O)(=O)C(O)C(=O)OCC=O + CN ⇌ CN=CCOC(=O)C(O)S(C)(=O)=O + O | imine formation with methylamine | -26.0 |
| C#Cc1ccc2cccc(SC)c2c1 + C ⇌ C#C + CSc1cccc2ccc(C)cc12 | exchange of groups with methane | 32.3 |
| Oc1ccnc(C2CC2)n1 + ClCl ⇌ Oc1ccnc(C2(Cl)CC2)n1 + Cl | chlorination of a saturated carbon | -108.9 |
| C=CC(S)OC(=O)Cc1ccc(OC)cc1 + O[N+](=O)[O-] ⇌ C=CC(S)OC(=O)Cc1ccc(OC)c([N+](=O)[O-])c1 + O | nitration of the aromatic ring with nitric acid | -104.4 |
| COC(=O)c1cccc(NCF)c1 + ClCl ⇌ COC(=O)c1cccc(NCF)c1Cl + Cl | chlorination of the aromatic ring | -103.4 |
| CC(=O)Oc1cccc(C=CCN(C)C)c1 + Cl ⇌ CC(=O)Oc1cccc(C(Cl)CCN(C)C)c1 | addition of hydrogen chloride to the C=C bond | -57.1 |
| C=C(C(=O)O)C1CO1 + Cl ⇌ CC(Cl)(C(=O)O)C1CO1 | addition of hydrogen chloride to the C=C bond | -45.5 |
| NCc1cncc(S)c1 + ClCl ⇌ NCc1cncc(S)c1Cl + Cl | chlorination of the aromatic ring | -123.0 |
| CS(=O)(=O)CC(=O)NCCl + O ⇌ CS(=O)(=O)CC(=O)NCO + Cl | exchange of chlorine for hydroxyl | -0.3 |
| CC(=O)CC1CCN=N1 + C ⇌ CC(C)=O + CC1CCN=N1 | exchange of groups with methane | 11.9 |